Deprotonation enthalpy by substituent (calculated, isolated molecules, 298.15 K, ±0.02 eV)

substituent: molecule; product; deprotonation enthalpy (eV)
nitro: O=[N+]([O-])COCC1CC1; O=[N+]([O-])[CH-]OCC1CC1; 15.412
formyl: O=CCOCC1CC1; O=C[CH-]OCC1CC1; 15.672
acetyl: CC(=O)COCC1CC1; CC(=O)[CH-]OCC1CC1; 15.813
methylsulfonyl: CS(=O)(=O)COCC1CC1; CS(=O)(=O)[CH-]OCC1CC1; 15.960
cyano: N#CCOCC1CC1; N#C[CH-]OCC1CC1; 16.196